Computed geometry (isolated molecules, Å, at the energy minimum):

27
C12H12FNSi
Si -1.025 -1.889 0.284
C 0.089 -1.492 1.754
C -0.909 1.506 -2.100
C 3.480 -0.641 0.296
C 1.344 0.656 1.331
H 0.374 -2.429 2.236
C 2.462 1.314 0.836
C 1.299 -0.737 1.302
C 2.408 -1.390 0.765
C -1.493 -0.329 -0.611
C -2.735 0.278 -0.394
H 2.505 2.395 0.853
H 4.346 -1.138 -0.121
C -2.149 2.067 -1.851
C -3.075 1.478 -1.010
N 3.525 0.694 0.318
H 0.380 -0.134 -1.664
H -0.280 -2.789 -0.620
C -0.591 0.306 -1.475
H 0.513 1.225 1.727
H 2.439 -2.470 0.709
H -0.482 -0.906 2.475
H -4.032 1.952 -0.851
F -2.465 3.224 -2.451
H -2.253 -2.558 0.765
H -3.458 -0.191 0.261
H -0.219 2.002 -2.766
SMILES: Fc1ccc([SiH2]Cc2ccncc2)cc1

32
C15H14ClNO
H -3.542 0.546 -2.657
H 0.315 -4.535 1.498
C -0.310 0.005 0.651
C 0.493 -3.706 0.827
O -0.641 2.009 2.531
C 1.704 2.291 2.920
C 1.217 -3.898 -0.344
C -0.282 1.881 -1.078
H 1.667 2.059 3.983
C -2.628 0.911 -2.213
C -0.009 -2.446 1.135
H -1.111 -0.102 1.384
H 1.604 -4.877 -0.588
H -0.569 -2.294 2.049
H 1.707 0.425 1.166
C 0.497 1.678 2.253
H 1.069 -0.747 -1.588
C -2.062 0.277 -1.117
C 0.922 -1.572 -0.902
C -2.003 2.037 -2.738
H 1.988 -2.976 -2.122
H 0.621 2.273 -0.631
Cl -2.703 2.839 -4.104
H 1.645 3.371 2.814
H 2.646 1.937 2.508
N 0.761 0.726 1.315
C 0.199 -1.371 0.274
H -0.368 3.408 -2.597
H -2.544 -0.601 -0.705
C 1.433 -2.829 -1.207
C -0.885 0.753 -0.538
C -0.834 2.528 -2.180
SMILES: CC(=O)N[C@H](c1ccccc1)c1ccc(Cl)cc1